## Proton affinities of C#CCS(=O)(=O)O, calculated (gas phase, 298.15 K, machine-learned potential, ±1.8 kJ/mol)

ion formed	atom	proton affinity (kJ/mol)
C#CCS(=O)(O)=[OH+]	O	753.3
C#CCS(=O)(=O)[OH2+]	O	693.3